## Reaction energies, computed (gas phase, 298.15 K, ±3 kJ/mol)

reaction	ΔH (kJ/mol)	Gibbs energy of reaction (kJ/mol)
C=C(C)c1ccc(C(F)F)o1 + C (methane) -> C=C(C)c1ccc(C)o1 + FCF	9	2
C=C(C)c1ccc(C(F)F)o1 + ClCl (chlorine) -> C=C(C)c1ccc(C(F)(F)Cl)o1 + Cl (hydrogen chloride)	-120	-116
N#Cc1ccc(Cc2ccccc2)o1 + C (methane) -> C#N (hydrogen cyanide) + Cc1ccc(Cc2ccccc2)o1	21	18
N#Cc1ccc(Cc2ccccc2)o1 + ClCl (chlorine) -> N#Cc1ccc(Cc2ccccc2Cl)o1 + Cl (hydrogen chloride)	-123	-120
C=CC1CN([N+](=O)[O-])CCO1 + [H][H] (hydrogen) -> CCC1CN([N+](=O)[O-])CCO1	-134	-98
C=CC1CN([N+](=O)[O-])CCO1 + ClCl (chlorine) -> C=CC1(Cl)CN([N+](=O)[O-])CCO1 + Cl (hydrogen chloride)	-132	-129
BrCC=CCc1ccccc1 + BrBr (bromine) -> BrCC(Br)C(Br)Cc1ccccc1	-126	-74
BrCC=CCc1ccccc1 + ClCl (chlorine) -> ClC(C=CCBr)c1ccccc1 + Cl (hydrogen chloride)	-119	-116
COC(=O)c1cccc2cc(C(C)(C)C)[nH]c12 + O[N+](=O)[O-] (nitric acid) -> COC(=O)c1ccc([N+](=O)[O-])c2cc(C(C)(C)C)[nH]c12 + O (water)	-129	-123
COC(=O)c1cccc2cc(C(C)(C)C)[nH]c12 + ClCl (chlorine) -> COC(=O)c1cc(Cl)cc2cc(C(C)(C)C)[nH]c12 + Cl (hydrogen chloride)	-121	-120